# Conformers, computed (gas phase, atoms numbered as in the SMILES, hydrogens last, ±0.004 eV)

## O=[N+]([O-])c1ccc(Oc2ccccc2OC(F)(F)F)nc1

conformer	shape	energy above the lowest (eV)
1	O1-N2-C4-C5 -1°; C6-C7-O8-C9 -171°; C7-O8-C9-C10 -113°; C13-C14-O15-C16 -84°; C14-O15-C16-F17 -58°	0.000
2	O1-N2-C4-C5 -179°; C6-C7-O8-C9 -171°; C7-O8-C9-C10 -117°; C13-C14-O15-C16 38°; C14-O15-C16-F17 46°	0.014
3	O1-N2-C4-C5 0°; C6-C7-O8-C9 180°; C7-O8-C9-C10 71°; C13-C14-O15-C16 -88°; C14-O15-C16-F17 -58°	0.037
4	O1-N2-C4-C5 0°; C6-C7-O8-C9 13°; C7-O8-C9-C10 -115°; C13-C14-O15-C16 36°; C14-O15-C16-F17 46°	0.131

## O=[N+]([O-])c1ccc(Oc2nnc(C(F)F)s2)nn1

conformer	shape	energy above the lowest (eV)
1	O1-N2-C4-C5 -177°; C6-C7-O8-C9 -179°; C7-O8-C9-N10 180°; N11-C12-C13-F14 121°	0.000
2	O1-N2-C4-C5 174°; C6-C7-O8-C9 173°; C7-O8-C9-N10 -96°; N11-C12-C13-F14 123°	0.077
3	O1-N2-C4-C5 -8°; C6-C7-O8-C9 -44°; C7-O8-C9-N10 -6°; N11-C12-C13-F14 -123°	0.106
4	O1-N2-C4-C5 1°; C6-C7-O8-C9 51°; C7-O8-C9-N10 4°; N11-C12-C13-F14 -118°	0.107

## O=[N+]([O-])c1ccc(S)cc1C(F)(F)F

conformer	shape	energy above the lowest (eV)
1	O1-N2-C4-C5 -140°; C6-C7-S8-H17 179°; C9-C10-C11-F12 -18°	0.000
2	O1-N2-C4-C5 -141°; C6-C7-S8-H17 -2°; C9-C10-C11-F12 -17°	0.003